# Weakest bonds, calculated (gas phase, 298.15 K, ±2 kJ/mol)

molecule	weakest bond	bond dissociation enthalpy (kJ/mol)
NCc1cccnc1O[N+](=O)[O-]	N-O	81
OOCCOc1ccccc1	O-O	186
O=[N+]([O-])N1CCC(C2CC2)C1	N-N	198
OOc1ccccc1	O-O	95
CC(=O)C1CCCC(OO)C1	O-O	189